# Acidities, calculated (isolated molecules, 298.15 K, ±2 kJ/mol)

## CC(=O)C1CCCC(Br)C1

| ion formed | atom | deprotonation enthalpy (kJ/mol) |
| --- | --- | --- |
| CC(=O)[C-]1CCCC(Br)C1 | C | 1503 |
| [CH2-]C(=O)C1CCCC(Br)C1 | C | 1504 |

## CC(=O)C1CCCC(C#N)C1

| ion formed | atom | deprotonation enthalpy (kJ/mol) |
| --- | --- | --- |
| [CH2-]C(=O)C1CCCC(C#N)C1 | C | 1493 |
| CC(=O)[C-]1CCCC(C#N)C1 | C | 1498 |
| CC(=O)C1CCC[C-](C#N)C1 | C | 1547 |

## CC(=O)C1CCCC(C(=O)O)C1

| ion formed | atom | deprotonation enthalpy (kJ/mol) |
| --- | --- | --- |
| CC(=O)C1CCCC(C(=O)[O-])C1 | O | 1413 |
| [CH2-]C(=O)C1CCCC(C(=O)O)C1 | C | 1513 |
| CC(=O)C1CCC[C-](C(=O)O)C1 | C | 1516 |

## CC(=O)C1CCCC(C(C)=O)C1

| ion formed | atom | deprotonation enthalpy (kJ/mol) |
| --- | --- | --- |
| CC(=O)[C-]1CCCC(C(C)=O)C1 | C | 1513 |
| [CH2-]C(=O)C1CCCC(C(C)=O)C1 | C | 1515 |

## CC(=O)C1CCCC(C(C)C)C1

| ion formed | atom | deprotonation enthalpy (kJ/mol) |
| --- | --- | --- |
| [CH2-]C(=O)C1CCCC(C(C)C)C1 | C | 1529 |
| CC(=O)[C-]1CCCC(C(C)C)C1 | C | 1535 |

## CC(=O)C1CCCC(C(F)(F)F)C1

| ion formed | atom | deprotonation enthalpy (kJ/mol) |
| --- | --- | --- |
| [CH2-]C(=O)C1CCCC(C(F)(F)F)C1 | C | 1503 |
| CC(=O)[C-]1CCCC(C(F)(F)F)C1 | C | 1509 |

## CC(=O)C1CCCC(C)C1

| ion formed | atom | deprotonation enthalpy (kJ/mol) |
| --- | --- | --- |
| [CH2-]C(=O)C1CCCC(C)C1 | C | 1534 |
| CC(=O)[C-]1CCCC(C)C1 | C | 1539 |